Computed positions (Å) and forces (eV/Å, ±0.009), a distorted molecule. Atoms in the order of the SMILES, hydrogens last

N[C@H]1C=C1[C@@H]1CO1

Energy above the relaxed shape: 0.46 eV

{"atoms": ["N", "C", "C", "C", "C", "C", "O", "H", "H", "H", "H", "H", "H", "H"],
 "positions": [[-1.16, 0.04, 1.98], [-0.31, -0.78, 1.1], [-1.02, -1.51, -0.02], [-0.29, -0.56, -0.34], [0.23, 0.43, -1.37], [1.61, 0.95, -1.22], [0.47, 1.71, -0.92], [-1.98, 0.41, 1.53], [-0.63, 0.85, 2.37], [0.48, -1.24, 1.68], [-1.68, -2.34, -0.26], [-0.12, 0.26, -2.35], [2.16, 1.17, -2.08], [2.14, 0.66, -0.38]],
 "forces": [[1.57, 0.43, 0.89], [-1.75, 0.34, 0.57], [-2.01, -3.46, 1.48], [2.94, 4.5, -2.55], [0.51, -2.8, 1.54], [-1.29, -0.71, -0.23], [-0.5, 2.05, 0.12], [-0.15, 0.08, -0.46], [-0.7, -1.03, -0.6], [0.3, -0.13, -0.14], [0.17, 0.39, 0.04], [-0.58, 0.3, -1.01], [0.5, 0.59, -1.08], [0.98, -0.56, 1.44]]}